# Computed vibrations (gas phase, harmonic)

## CC#CCCCCO, C7H12O

Vibrational wavenumbers, cm⁻¹: 27, 60, 83, 150, 189, 222, 247, 297, 373, 380, 458, 487, 550, 694, 793, 816, 917, 935, 1013, 1057, 1058, 1060, 1110, 1122, 1166, 1196, 1209, 1277, 1312, 1368, 1382, 1397, 1414, 1422, 1429, 1479, 1486, 1493, 1494, 1500, 1513, 2311, 3021, 3028, 3037, 3047, 3049, 3076, 3081, 3094, 3098, 3122, 3126, 3785
Zero-point energy: 110.8 kcal/mol
Entropy at 298.15 K (vibrations below 60 cm^-1 counted as 60): 408.2 J/(mol K)
Rotational constants (GHz): 2.803, 1.361, 1.004

## CC#CCCCc1cccs1, C10H12S

Vibrational wavenumbers, cm⁻¹: 14, 25, 30, 82, 94, 174, 202, 259, 298, 335, 377, 400, 508, 520, 567, 615, 659, 705, 713, 759, 815, 842, 866, 879, 915, 984, 1021, 1057, 1058, 1059, 1087, 1096, 1137, 1170, 1208, 1218, 1275, 1311, 1349, 1380, 1385, 1399, 1421, 1481, 1482, 1487, 1493, 1493, 1494, 1580, 2315, 3039, 3045, 3047, 3048, 3083, 3092, 3099, 3119, 3121, 3206, 3222, 3255
Zero-point energy: 119.3 kcal/mol
Entropy at 298.15 K (vibrations below 60 cm^-1 counted as 60): 456.2 J/(mol K)
Rotational constants (GHz): 1.831, 0.508, 0.439

## CC(=O)CCCB(O)O, C5H11BO3

Vibrational wavenumbers, cm⁻¹: 48, 80, 123, 133, 160, 164, 241, 326, 392, 402, 455, 536, 588, 609, 674, 734, 781, 820, 832, 868, 942, 956, 1028, 1042, 1052, 1082, 1149, 1155, 1162, 1256, 1284, 1304, 1348, 1377, 1403, 1418, 1440, 1470, 1479, 1483, 1500, 1507, 1752, 3032, 3036, 3045, 3057, 3081, 3094, 3114, 3118, 3168, 3649, 3849
Zero-point energy: 105.5 kcal/mol
Entropy at 298.15 K (vibrations below 60 cm^-1 counted as 60): 413.1 J/(mol K)
Rotational constants (GHz): 3.056, 0.976, 0.830